Computed electron affinities of radicals (isolated molecules, 298.15 K, machine-learned potential, ±2 kJ/mol)

radical	anion	electron affinity (kJ/mol)
CC(C)(C)C=CC[NH]	CC(C)(C)C=CC[NH-]	84.8
CC(C)(C)C=C[CH]C#N	CC(C)(C)C=C[CH-]C#N	155.8
CC(C)(C)C=C[CH]C(=O)O	CC(C)(C)C=C[CH-]C(=O)O	167.8
[CH2]C(=O)OC=C[N+](=O)[O-]	[CH2-]C(=O)OC=C[N+](=O)[O-]	285.1
CC(C)(C)C=CB([O])O	CC(C)(C)C=CB([O-])O	296.3
CC(C)(C)C=CCC([O])=O	CC(C)(C)C=CCC(=O)[O-]	333.5
CC(C)(C)C=CP([O])(=O)O	CC(C)(C)C=CP(=O)([O-])O	404.3